Enthalpies of isomers (calculated, isolated molecules, 298.15 K):

**C13H15N3OS (±0.03 eV)**

isomer: ΔH relative to the lowest isomer listed (eV)
- Cc1c[nH]c(C(=O)N[C@H]2CCc3csnc3C2)c1: 0.000
- CNc1ncc(SC)nc1Cc1cccc(O)c1: 0.740
- CCO[C@H](Cc1ccncc1)Sc1cnccn1: 1.609

**C8H8ClNO (±0.02 eV)**

- NCC(=O)c1ccc(Cl)cc1: 0.000
- O=C(CCl)Cc1ccncc1: 0.233
- O/C(=C\Cl)Cc1ccncc1: 0.496
- O[C@H](Cl)/C=C/c1ccncc1: 0.607
- N[C@H]1O[C@@H]1c1ccc(Cl)cc1: 0.875
- O[C@H]1N[C@H]1c1ccc(Cl)cc1: 0.981
- ClCO/C=C\c1ccncc1: 1.008
- ClC[C@H]1O[C@@H]1c1ccncc1: 1.203
- C/C(=N\O)c1ccc(Cl)cc1: 1.261
- O/N=C(\Cl)Cc1ccccc1: 1.410
- O/N=C/Cc1ccc(Cl)cc1: 1.489
- Cl[N@]1C[C@H]1Oc1ccccc1: 2.396

**C14H16O (±0.011 eV)**

- C=C[C@H]1CCC=C[C@@H]1Oc1ccccc1: 0.000
- C=C[C@H]1CCC=C[C@H]1Oc1ccccc1: 0.023

**C11H13F (±0.01 eV)**

- CC/C=C(/C)c1ccc(F)cc1: 0.000
- CC/C=C(\C)c1ccc(F)cc1: 0.010

**C11H20O2 (±0.02 eV)**

- CC(=O)[C@H]1CCOC[C@@H]1C(C)(C)C: 0.000
- O[C@H](C1CCCC1)[C@H]1CCCOC1: 0.137
- CCO[C@]1(C)CC[C@H]2COCC[C@H]21: 0.278
- CC[C@H]1OCC[C@H]2CCOCC[C@@H]21: 0.371

**C8H9NO2 (±0.009 eV)**

- C/[N+]([O-])=C/Oc1ccccc1: 0.000
- C/[N+]([O-])=C\Oc1ccccc1: 0.035